## Conformers (calculated, isolated molecules, atoms numbered as in the SMILES, hydrogens last, ±0.1 kcal/mol)

### CC(=O)C[C@H](CN)COC(F)(F)F

{"conformer": "1", "shape": "C1-C2-C4-C5 -166°; C2-C4-C5-C6 -169°; C4-C5-C6-N7 174°; C5-C6-N7-H22 167°; C4-C5-C8-O9 58°", "delta_e_kcal_per_mol": 0.00}
{"conformer": "2", "shape": "C1-C2-C4-C5 -85°; C2-C4-C5-C6 -53°; C4-C5-C6-N7 -53°; C5-C6-N7-H22 84°; C4-C5-C8-O9 -171°", "delta_e_kcal_per_mol": 0.38}
{"conformer": "3", "shape": "C1-C2-C4-C5 153°; C2-C4-C5-C6 -57°; C4-C5-C6-N7 -39°; C5-C6-N7-H22 -70°; C4-C5-C8-O9 66°", "delta_e_kcal_per_mol": 0.38}
{"conformer": "4", "shape": "C1-C2-C4-C5 -86°; C2-C4-C5-C6 -54°; C4-C5-C6-N7 -54°; C5-C6-N7-H22 81°; C4-C5-C8-O9 -59°", "delta_e_kcal_per_mol": 0.42}
{"conformer": "5", "shape": "C1-C2-C4-C5 -173°; C2-C4-C5-C6 -166°; C4-C5-C6-N7 -180°; C5-C6-N7-H22 -52°; C4-C5-C8-O9 65°", "delta_e_kcal_per_mol": 0.64}

### CC(=O)C[C@H](CN)OC(C)=O

{"conformer": "1", "shape": "C1-C2-C4-C5 173°; C2-C4-C5-C6 -69°; C4-C5-C6-N7 -55°; C5-C6-N7-H20 -70°; C4-C5-O8-C9 -79°", "delta_e_kcal_per_mol": 0.00}
{"conformer": "2", "shape": "C1-C2-C4-C5 -166°; C2-C4-C5-C6 -170°; C4-C5-C6-N7 69°; C5-C6-N7-H20 -168°; C4-C5-O8-C9 -154°", "delta_e_kcal_per_mol": 0.61}
{"conformer": "3", "shape": "C1-C2-C4-C5 -169°; C2-C4-C5-C6 -174°; C4-C5-C6-N7 -56°; C5-C6-N7-H20 -65°; C4-C5-O8-C9 -147°", "delta_e_kcal_per_mol": 0.85}
{"conformer": "4", "shape": "C1-C2-C4-C5 -125°; C2-C4-C5-C6 75°; C4-C5-C6-N7 -56°; C5-C6-N7-H20 180°; C4-C5-O8-C9 -66°", "delta_e_kcal_per_mol": 1.19}
{"conformer": "5", "shape": "C1-C2-C4-C5 -79°; C2-C4-C5-C6 -54°; C4-C5-C6-N7 -51°; C5-C6-N7-H20 -53°; C4-C5-O8-C9 -152°", "delta_e_kcal_per_mol": 1.97}

### CC(=O)C[C@H](CN)[Si](C)(C)C

{"conformer": "1", "shape": "C1-C2-C4-C5 -161°; C2-C4-C5-C6 64°; C4-C5-C6-N7 53°; C5-C6-N7-H20 67°; C4-C5-Si8-C9 -139°", "delta_e_kcal_per_mol": 0.00}
{"conformer": "2", "shape": "C1-C2-C4-C5 -167°; C2-C4-C5-C6 -153°; C4-C5-C6-N7 62°; C5-C6-N7-H20 -177°; C4-C5-Si8-C9 -162°", "delta_e_kcal_per_mol": 0.04}
{"conformer": "3", "shape": "C1-C2-C4-C5 165°; C2-C4-C5-C6 -70°; C4-C5-C6-N7 177°; C5-C6-N7-H20 179°; C4-C5-Si8-C9 -152°", "delta_e_kcal_per_mol": 0.51}
{"conformer": "4", "shape": "C1-C2-C4-C5 -59°; C2-C4-C5-C6 -69°; C4-C5-C6-N7 64°; C5-C6-N7-H20 -81°; C4-C5-Si8-C9 177°", "delta_e_kcal_per_mol": 0.91}
{"conformer": "5", "shape": "C1-C2-C4-C5 59°; C2-C4-C5-C6 -168°; C4-C5-C6-N7 63°; C5-C6-N7-H20 73°; C4-C5-Si8-C9 52°", "delta_e_kcal_per_mol": 1.52}

### CC(=O)CC[C@H](CN)[C@@H]1CO1

{"conformer": "1", "shape": "C1-C2-C4-C5 -160°; C2-C4-C5-C6 84°; C4-C5-C6-C7 -67°; C5-C6-C7-N8 -61°; C6-C7-N8-H22 82°; hydrogen bond N8-H···O3 2.14 Å", "delta_e_kcal_per_mol": 0.00}
{"conformer": "2", "shape": "C1-C2-C4-C5 170°; C2-C4-C5-C6 -71°; C4-C5-C6-C7 -80°; C5-C6-C7-N8 162°; C6-C7-N8-H22 51°; hydrogen bond N8-H···O11 2.29 Å", "delta_e_kcal_per_mol": 0.79}
{"conformer": "3", "shape": "C1-C2-C4-C5 169°; C2-C4-C5-C6 -62°; C4-C5-C6-C7 -49°; C5-C6-C7-N8 -50°; C6-C7-N8-H22 -58°; hydrogen bond N8-H···O11 2.22 Å", "delta_e_kcal_per_mol": 0.86}
{"conformer": "4", "shape": "C1-C2-C4-C5 -168°; C2-C4-C5-C6 65°; C4-C5-C6-C7 -180°; C5-C6-C7-N8 172°; C6-C7-N8-H22 -64°", "delta_e_kcal_per_mol": 1.02}
{"conformer": "5", "shape": "C1-C2-C4-C5 56°; C2-C4-C5-C6 58°; C4-C5-C6-C7 -172°; C5-C6-C7-N8 62°; C6-C7-N8-H22 157°", "delta_e_kcal_per_mol": 1.12}